## Vibrations (calculated, gas phase, harmonic)

### CC(C)[C@H]1CC[C@H](CN)CN[C@@H]2C[C@H](Oc3nnc[nH]3)C[C@@H]21, C16H29N5O

Vibrational wavenumbers, cm⁻¹: 30, 44, 53, 60, 76, 86, 110, 123, 150, 154, 176, 202, 215, 221, 231, 262, 267, 272, 282, 292, 322, 333, 354, 377, 394, 424, 444, 467, 477, 494, 523, 550, 558, 579, 640, 667, 700, 726, 735, 759, 773, 808, 820, 824, 851, 870, 880, 893, 909, 925, 936, 958, 961, 976, 996, 998, 1014, 1028, 1030, 1040, 1047, 1060, 1072, 1084, 1090, 1100, 1110, 1118, 1126, 1143, 1144, 1183, 1189, 1195, 1210, 1219, 1226, 1247, 1250, 1259, 1272, 1287, 1288, 1312, 1316, 1327, 1335, 1341, 1353, 1356, 1363, 1368, 1379, 1382, 1388, 1394, 1400, 1405, 1412, 1413, 1418, 1422, 1423, 1464, 1476, 1483, 1488, 1493, 1494, 1498, 1507, 1508, 1515, 1516, 1540, 1556, 1622, 1664, 2919, 2992, 2993, 3009, 3012, 3025, 3027, 3028, 3032, 3042, 3043, 3057, 3058, 3062, 3070, 3073, 3084, 3095, 3099, 3104, 3106, 3109, 3120, 3128, 3279, 3498, 3518, 3585, 3679
Zero-point energy: 1198.8 kJ/mol
Entropy at 298.15 K (vibrations below 60 cm^-1 counted as 60): 632.3 J/(mol K)
Rotational constants (GHz): 0.365, 0.180, 0.140

### CC(C)[C@@H]1CC[C@@H](COC#N)CC1, C11H19NO

Vibrational wavenumbers, cm⁻¹: 35, 45, 62, 68, 157, 169, 199, 217, 225, 255, 272, 323, 344, 376, 407, 419, 470, 488, 501, 512, 601, 662, 782, 799, 828, 872, 897, 909, 927, 930, 962, 975, 990, 1026, 1055, 1075, 1087, 1103, 1116, 1133, 1155, 1192, 1202, 1210, 1255, 1260, 1283, 1294, 1320, 1334, 1340, 1352, 1358, 1376, 1382, 1397, 1402, 1405, 1407, 1422, 1427, 1486, 1489, 1495, 1496, 1502, 1506, 1506, 1512, 1526, 2302, 2975, 2993, 2999, 3003, 3012, 3025, 3028, 3029, 3031, 3070, 3071, 3076, 3093, 3096, 3098, 3104, 3125, 3126, 3140
Zero-point energy: 753.4 kJ/mol
Entropy at 298.15 K (vibrations below 60 cm^-1 counted as 60): 488.4 J/(mol K)
Rotational constants (GHz): 1.643, 0.372, 0.338

### CC(C)[C@H]1CC[C@@](Cc2cnc3snnc3n2)(C(F)(F)F)C1, C14H17F3N4S

Vibrational wavenumbers, cm⁻¹: 22, 26, 54, 58, 72, 78, 118, 128, 153, 172, 217, 223, 235, 248, 268, 288, 310, 330, 347, 373, 380, 401, 435, 453, 456, 480, 485, 512, 520, 548, 560, 589, 596, 607, 671, 691, 729, 754, 761, 808, 839, 854, 864, 874, 906, 919, 930, 952, 972, 979, 990, 1000, 1026, 1049, 1084, 1110, 1114, 1133, 1151, 1169, 1196, 1199, 1206, 1218, 1237, 1245, 1252, 1269, 1288, 1294, 1299, 1313, 1334, 1349, 1354, 1356, 1359, 1372, 1377, 1406, 1408, 1408, 1423, 1482, 1492, 1494, 1495, 1501, 1503, 1512, 1516, 1520, 1555, 1594, 2984, 3005, 3025, 3029, 3035, 3052, 3061, 3076, 3097, 3102, 3107, 3110, 3116, 3120, 3121, 3127, 3178
Zero-point energy: 803.0 kJ/mol
Entropy at 298.15 K (vibrations below 60 cm^-1 counted as 60): 604.2 J/(mol K)
Rotational constants (GHz): 0.404, 0.173, 0.146

### CC(C)[C@H]1CC[C@H](Cl)C[C@@H]([C@H](C)CCc2cn(C=O)nn2)C1, C17H28ClN3O

Vibrational wavenumbers, cm⁻¹: 16, 24, 30, 55, 67, 72, 88, 96, 127, 132, 142, 186, 202, 210, 226, 228, 241, 257, 260, 268, 275, 296, 309, 327, 359, 368, 390, 408, 447, 482, 491, 514, 521, 544, 575, 587, 639, 671, 676, 739, 775, 821, 824, 829, 835, 850, 890, 895, 920, 924, 929, 968, 973, 979, 993, 1004, 1022, 1025, 1026, 1039, 1049, 1056, 1078, 1090, 1106, 1115, 1136, 1146, 1149, 1169, 1184, 1194, 1206, 1217, 1229, 1250, 1255, 1264, 1267, 1291, 1295, 1306, 1324, 1326, 1343, 1346, 1352, 1363, 1369, 1372, 1380, 1388, 1395, 1401, 1406, 1407, 1410, 1413, 1416, 1424, 1428, 1475, 1479, 1485, 1490, 1494, 1499, 1501, 1504, 1509, 1509, 1510, 1514, 1516, 1611, 1799, 2993, 3007, 3014, 3019, 3022, 3024, 3028, 3029, 3033, 3034, 3046, 3049, 3058, 3062, 3067, 3074, 3076, 3082, 3087, 3100, 3101, 3102, 3106, 3108, 3110, 3113, 3114, 3294
Zero-point energy: 1149.8 kJ/mol
Entropy at 298.15 K (vibrations below 60 cm^-1 counted as 60): 660.5 J/(mol K)
Rotational constants (GHz): 0.314, 0.150, 0.124

### CC(C)[C@H]1CC[C@H](Cl)CC[C@@H]2N[C@@H]21, C11H20ClN

Vibrational wavenumbers, cm⁻¹: 59, 79, 93, 141, 183, 206, 219, 232, 249, 263, 268, 308, 330, 370, 385, 419, 442, 466, 533, 548, 579, 724, 794, 805, 825, 832, 892, 907, 931, 938, 958, 971, 986, 998, 1015, 1024, 1055, 1065, 1083, 1115, 1136, 1152, 1166, 1183, 1202, 1217, 1227, 1255, 1261, 1279, 1283, 1300, 1314, 1322, 1341, 1357, 1366, 1378, 1389, 1397, 1404, 1411, 1424, 1438, 1482, 1489, 1492, 1493, 1498, 1508, 1513, 1515, 1516, 3019, 3026, 3029, 3034, 3037, 3043, 3045, 3056, 3074, 3083, 3099, 3102, 3103, 3106, 3108, 3108, 3109, 3118, 3128, 3523
Zero-point energy: 783.2 kJ/mol
Entropy at 298.15 K (vibrations below 60 cm^-1 counted as 60): 476.3 J/(mol K)
Rotational constants (GHz): 1.064, 0.425, 0.346